**Geometry of C#CC=C=Cc1ccc(C#N)cc1, C12H7N, computed (gas phase, Å, at the energy minimum)**

20
C#CC=C=Cc1ccc(C#N)cc1
C 0.0908 2.6557 1.0656
H -0.7717 1.9297 -2.1363
C -0.4269 1.7692 -1.1255
H 0.1482 3.4949 1.7430
H 0.7925 1.2305 2.4995
C 0.7728 -1.0366 1.0910
C 0.8247 -3.1810 -0.4209
H -2.0496 -5.4481 -0.9224
H 1.7376 -3.4273 -0.9513
C -0.2964 -4.0465 -0.5975
C -0.7203 4.1635 -0.6852
C -0.3484 2.8516 -0.2431
C 0.7958 -2.1149 0.3463
C -1.2263 -4.7947 -0.7741
H -0.1288 -0.3337 -1.3778
C -0.0651 0.5048 -0.6980
C 0.4513 1.3835 1.4846
N -1.0187 5.2239 -1.0437
H 1.0582 -1.1210 2.1339
C 0.3803 0.2966 0.6118

Rotational constants (GHz): 2.383, 0.320, 0.292